Calculated positions (Å), relaxed molecules. Atoms in no particular order

Positions:
O1 -1.885 0.377 2.578
O2 0.362 -0.643 2.523
H3 2.971 -0.323 1.312
C4 -1.068 -1.050 -2.753
O5 -0.157 -0.152 0.351
C6 0.514 0.115 -0.811
H7 -1.868 0.820 1.716
S8 -0.494 0.518 3.271
O9 -1.560 1.287 -1.757
H10 -0.233 -1.679 -3.046
C11 1.856 0.070 -0.616
H12 2.601 0.253 -1.368
C13 0.803 -0.348 1.281
H14 -1.706 -0.835 -3.608
C15 2.050 -0.230 0.770
O16 -0.641 0.049 4.584
H17 -1.647 -1.497 -1.951
O18 0.467 1.003 -3.188
S19 -0.450 0.509 -2.211
O20 0.086 1.759 2.925

SMILES: CS(=O)(=O)c1ccc(OS(=O)(=O)O)o1

Positions:
H1 -3.711 1.613 -1.653
H2 -0.624 1.277 -2.264
H3 0.313 0.113 1.875
C4 3.436 -1.025 1.180
C5 1.050 0.331 -0.127
C6 -0.033 -0.367 -0.987
C7 0.505 -1.781 0.899
H8 -2.562 2.913 -1.911
C9 2.381 -0.374 1.958
H10 2.027 0.214 -0.599
C11 -1.084 0.565 -1.570
H12 2.301 -0.889 2.916
N13 4.247 -1.543 0.539
C14 -1.879 1.383 -0.573
C15 1.036 -0.386 1.229
H16 -1.802 0.001 -2.175
O17 -1.659 1.361 0.618
H18 1.293 -2.372 0.424
C19 -2.973 2.243 -1.156
H20 0.466 -0.838 -1.836
H21 0.864 1.398 -0.010
H22 -3.450 2.817 -0.369
H23 -0.899 -2.361 -0.684
H24 2.695 0.650 2.163
C25 -0.609 -1.488 -0.100
H26 0.162 -2.322 1.781
H27 -1.490 -1.130 0.433

SMILES: CC(=O)C[C@@H]1CC[C@@H](CC#N)C1

Positions:
N1 0.285 0.078 -0.324
C2 0.538 0.082 1.086
C3 -0.631 -0.241 3.339
O4 2.457 0.356 -0.863
C5 0.920 0.202 -2.682
C6 -0.497 0.027 -2.971
H7 -1.618 -0.245 3.788
H8 1.284 1.138 -3.105
H9 -0.039 0.585 3.732
H10 1.506 -0.595 -3.140
O11 -1.808 -0.243 1.264
H12 -0.110 -1.164 3.597
H13 0.979 1.029 1.409
H14 1.260 -0.692 1.360
H15 -0.671 -0.029 -0.630
C16 -0.750 -0.142 1.845
C17 -1.679 -0.120 -3.161
H18 -2.718 -0.248 -3.339
C19 1.294 0.219 -1.203

SMILES: C#CCC(=O)NCC(C)=O

Positions:
H1 0.388 1.054 -1.241
C2 1.103 0.658 -0.518
H3 -0.015 -1.659 -1.198
C4 -1.459 1.259 1.339
H5 1.013 -0.392 1.384
O6 -2.316 1.445 0.166
C7 0.795 -1.474 -0.492
H8 2.834 -0.681 -0.617
C9 0.423 -0.321 0.469
H10 1.116 -2.415 -0.050
O11 -2.306 -0.269 -1.359
C12 -1.032 -0.121 0.825
C13 -1.956 0.223 -0.337
H14 1.682 1.480 -0.101
H15 -1.417 -0.953 1.414
C16 1.869 -0.550 -1.104
H17 2.006 -0.581 -2.181
H18 -0.676 2.014 1.354
H19 -2.050 1.282 2.248

SMILES: O=C1OC[C@@H]1C1CCC1

Positions:
C1 2.379 1.477 0.571
H2 0.059 2.373 1.934
C3 -2.831 -3.592 -0.404
C4 -1.495 -1.039 -0.492
H5 2.354 1.151 1.612
C6 -3.781 -3.775 -1.122
C7 -0.296 3.789 0.423
C8 -1.053 -1.996 0.318
H9 1.855 -0.887 -0.063
H10 -0.822 4.484 1.060
C11 -1.674 -3.361 0.456
H12 3.096 0.722 -1.313
O13 0.332 0.371 0.107
H14 -2.367 -1.218 -1.110
O15 2.816 -0.865 -0.007
H16 -4.619 -3.950 -1.749
C17 3.187 0.478 -0.246
H18 4.241 0.556 0.017
H19 -0.676 0.526 -1.684
C20 0.956 1.656 0.065
H21 -0.175 4.064 -0.618
H22 2.868 2.452 0.539
C23 0.190 2.643 0.892
H24 -0.918 -4.120 0.243
H25 0.985 2.001 -0.978
H26 -0.189 -1.814 0.944
H27 -1.572 1.079 -0.269
C28 -0.876 0.312 -0.625
H29 -1.968 -3.518 1.497

SMILES: C#CC/C=C/CO[C@@H](C=C)CCO

Positions:
C1 -0.200 0.503 2.083
C2 1.468 2.252 -2.368
C3 1.985 2.807 -1.207
H4 -0.123 1.138 -3.274
C5 -1.647 -1.357 1.231
C6 0.386 -2.390 -0.334
H7 -0.313 -4.596 -1.478
H8 -1.881 -4.661 -0.932
H9 -1.728 1.661 1.131
H10 1.604 -0.835 0.481
C11 -0.429 1.429 -1.162
C12 -1.891 -2.460 0.426
H13 -2.449 -0.963 1.844
C14 1.279 2.666 -0.018
C15 0.067 1.977 0.021
H16 -2.873 -2.913 0.414
Cl17 2.338 2.422 -3.857
H18 -0.525 2.639 1.970
H19 1.685 3.090 0.891
H20 -0.806 0.428 2.989
H21 1.185 -2.787 -0.946
C22 -0.873 -2.992 -0.369
H23 2.924 3.340 -1.235
C24 0.262 1.564 -2.360
N25 2.286 0.822 2.852
N26 -1.127 -4.063 -1.224
C27 1.189 0.664 2.522
C28 0.620 -1.285 0.472
H29 -1.362 0.881 -1.148
C30 -0.392 -0.753 1.265
C31 -0.660 1.774 1.319

SMILES: N#C[C@@H](Cc1ccc(Cl)cc1)c1ccc(N)cc1